**Conformers (calculated, gas phase, atoms numbered as in the SMILES, hydrogens last, machine-learned potential, ±0.1 kcal/mol)**

**Fc1ccc(/C=C/C=C/C=C/Cl)cc1**

| conformer | shape | ΔE (kcal/mol) |
| --- | --- | --- |
| 1 | C4-C5-C6-C7 180°; C6-C7-C8-C9 180°; C8-C9-C10-C11 180° | 0.00 |
| 2 | C4-C5-C6-C7 -2°; C6-C7-C8-C9 180°; C8-C9-C10-C11 -31° | 3.15 |
| 3 | C4-C5-C6-C7 168°; C6-C7-C8-C9 -26°; C8-C9-C10-C11 179° | 3.30 |
| 4 | C4-C5-C6-C7 165°; C6-C7-C8-C9 -30°; C8-C9-C10-C11 -33° | 6.23 |

**Fc1ccc(/C=C/C=C/C=C\Cl)cc1**

| conformer | shape | ΔE (kcal/mol) |
| --- | --- | --- |
| 1 | C4-C5-C6-C7 175°; C6-C7-C8-C9 179°; C8-C9-C10-C11 -179° | 0.00 |
| 2 | C4-C5-C6-C7 -169°; C6-C7-C8-C9 26°; C8-C9-C10-C11 180° | 3.27 |
| 3 | C4-C5-C6-C7 -177°; C6-C7-C8-C9 -179°; C8-C9-C10-C11 -2° | 3.61 |